## Isomers, calculated (isolated molecules, 298.15 K)

### C15H12N6O (±0.3 kcal/mol)

{"isomer": "O=C(Nc1ccccc1/C=N/c1ccncc1)c1c[nH]nn1", "relative_enthalpy_kcal_per_mol": 0.0}
{"isomer": "O=C(Nc1ccccc1/C=N\\c1ccncc1)c1c[nH]nn1", "relative_enthalpy_kcal_per_mol": 8.2}

### C8H7F4NO2S (±0.7 kcal/mol)

{"isomer": "O=S(=O)(NCF)c1cccc(C(F)(F)F)c1", "relative_enthalpy_kcal_per_mol": 0.0}
{"isomer": "O=S(=O)(NCC(F)(F)F)c1cccc(F)c1", "relative_enthalpy_kcal_per_mol": 2.0}

### C9H10N2O3 (±0.2 kcal/mol)

{"isomer": "Cc1ccc(/C(C[N+](=O)[O-])=N\\O)cc1", "relative_enthalpy_kcal_per_mol": 1.1}
{"isomer": "Cc1ccc(/C(C[N+](=O)[O-])=N/O)cc1", "relative_enthalpy_kcal_per_mol": 0.0}

### C3H9O4PS (±0.4 kcal/mol)

{"isomer": "CO[P@@](=O)(O)OCSC", "relative_enthalpy_kcal_per_mol": 0.0}
{"isomer": "COP(=O)(OC)OCS", "relative_enthalpy_kcal_per_mol": 10.5}

### C6H6ClF3S (±0.2 kcal/mol)

{"isomer": "C=C[C@@H](S/C=C\\Cl)C(F)(F)F", "relative_enthalpy_kcal_per_mol": 0.0}
{"isomer": "C=C[C@@H](S/C=C/Cl)C(F)(F)F", "relative_enthalpy_kcal_per_mol": 0.7}

### C13H14FN5O3S (±0.3 kcal/mol)

{"isomer": "NS(=O)(=O)[C@@H]1CNc2ncccc2[C@H]1[C@](O)(F)c1ccncn1", "relative_enthalpy_kcal_per_mol": 0.0}
{"isomer": "NS(=O)(=O)[C@@H]1CNc2ncccc2[C@@H]1[C@](O)(F)c1ccncn1", "relative_enthalpy_kcal_per_mol": 3.7}
{"isomer": "NS(=O)(=O)[C@@H]1CNc2ncccc2[C@H]1[C@@](O)(F)c1ccncn1", "relative_enthalpy_kcal_per_mol": 2.9}
{"isomer": "NS(=O)(=O)[C@@H]1CNc2ncccc2[C@@H]1[C@@](O)(F)c1ccncn1", "relative_enthalpy_kcal_per_mol": 5.0}